## Calculated heats of reaction (isolated molecules, 298.15 K, ±4 kJ/mol)

reaction	type	heat of reaction (kJ/mol)	ΔG (kJ/mol)
CS(=O)(=O)c1cc(NCCN)cc([N+](=O)[O-])c1 + water, O ⇌ CS(=O)(=O)c1cccc(NCCN)c1 + nitric acid, O[N+](=O)[O-]	reverse of the nitration of the aromatic ring with nitric acid	123.2	117.1
ethylamine, CCN + CNc1cccc(S(C)(=O)=O)c1 ⇌ CS(=O)(=O)c1cccc(NCCN)c1 + methane, C	reverse of the exchange of groups with methane	-27.2	-16.9
CS(=O)(=O)c1cc(Cl)cc(NCCN)c1 + hydrogen chloride, Cl ⇌ CS(=O)(=O)c1cccc(NCCN)c1 + chlorine, ClCl	reverse of the chlorination of the aromatic ring	121.8	119.6
CS(=O)(=O)c1cccc(NCCN)c1[N+](=O)[O-] + water, O ⇌ CS(=O)(=O)c1cccc(NCCN)c1 + nitric acid, O[N+](=O)[O-]	reverse of the nitration of the aromatic ring with nitric acid	90.5	82.4
CS(=O)(=O)c1cccc(NCC(N)Cl)c1 + hydrogen chloride, Cl ⇌ CS(=O)(=O)c1cccc(NCCN)c1 + chlorine, ClCl	reverse of the chlorination of a saturated carbon	144.0	140.6
CCNc1cccc(S(C)(=O)=O)c1 + methylamine, CN ⇌ CS(=O)(=O)c1cccc(NCCN)c1 + methane, C	reverse of the exchange of groups with methane	-27.0	-17.0
CS(=O)(=O)c1cccc(NC(Cl)CN)c1 + hydrogen chloride, Cl ⇌ CS(=O)(=O)c1cccc(NCCN)c1 + chlorine, ClCl	reverse of the chlorination of a saturated carbon	146.1	141.6
CS(=O)(=O)c1cc(NCCN)ccc1Cl + hydrogen chloride, Cl ⇌ CS(=O)(=O)c1cccc(NCCN)c1 + chlorine, ClCl	reverse of the chlorination of the aromatic ring	106.2	102.8